A distorted molecule, computed positions (Å), displacements from the relaxed shape (Å), forces (eV/Å, ±0.009) and work on the way back, half of force times distance (eV). Atoms in the order of the SMILES, hydrogens last

**C=CC[C@@H](C=O)/C=C/Cl**

18
positions, displacements, forces, work
C -0.608 1.616 -2.491 0.024 0.023 -0.011 -0.899 -1.828 0.167 0.033
C -0.648 0.400 -1.900 0.032 -0.001 -0.014 -0.903 0.326 -0.513 0.011
C 0.390 -0.103 -0.957 0.017 -0.007 -0.014 -0.353 0.639 0.710 0.010
C -0.130 -0.248 0.489 0.013 -0.023 -0.004 -0.741 1.999 -0.093 0.028
C -1.208 -1.274 0.649 -0.007 0.030 0.015 0.184 -1.354 -0.759 0.027
O -1.436 -2.119 -0.199 0.022 0.003 0.015 -0.153 0.581 0.616 -0.004
C 0.950 -0.550 1.459 -0.012 0.016 0.006 1.435 -0.829 0.690 0.013
C 1.247 0.175 2.556 0.041 0.032 0.006 -1.317 -0.195 -1.217 0.034
Cl 2.449 -0.265 3.651 -0.019 -0.013 -0.005 0.720 -0.191 0.564 0.007
H -1.399 1.918 -3.162 0.017 -0.002 -0.014 0.019 0.076 0.025 0.000
H 0.215 2.256 -2.362 0.017 -0.013 -0.043 0.868 0.768 0.193 0.002
H -1.517 -0.273 -2.075 0.002 -0.015 -0.006 0.725 0.616 0.092 0.004
H 0.758 -1.047 -1.256 0.028 0.028 0.010 0.346 -1.134 -0.477 0.013
H 1.232 0.577 -0.942 0.011 -0.013 0.003 0.187 0.229 0.052 0.000
H -0.619 0.734 0.772 -0.014 0.020 -0.041 0.529 -0.808 -0.108 0.010
H -1.708 -1.306 1.630 0.011 0.014 0.020 -0.123 0.132 -0.045 0.000
H 1.570 -1.470 1.253 0.002 -0.034 0.024 -0.706 1.043 0.216 0.016
H 0.668 1.047 2.845 0.024 0.024 0.015 0.181 -0.072 -0.113 0.000

Sum of the work: 0.203 eV. Energy above the relaxed shape: 0.203 eV